Computed electron affinities of radicals (gas phase, 298.15 K, from a machine-learned potential, ±3 kJ/mol):

radical: anion; electron affinity (kJ/mol)
C[N]c1cc(CSc2cccc(Cl)c2)c(CCO)cn1: C[N-]c1cc(CSc2cccc(Cl)c2)c(CCO)cn1; 213
CNc1cc(CSc2cccc(Cl)c2)c(CC[O])cn1: CNc1cc(CSc2cccc(Cl)c2)c(CC[O-])cn1; 250